Calculated positions (Å), relaxed molecules. Atoms in the order of the SMILES, hydrogens last

# CCOC(=O)/C=C\CC(C)=O

atom x y z
C1 3.728 -2.430 -1.326
C2 2.798 -1.738 -0.363
O3 1.674 -1.266 -1.125
C4 0.736 -0.619 -0.414
O5 0.812 -0.447 0.782
C6 -0.360 -0.162 -1.287
C7 -1.402 0.553 -0.848
C8 -1.639 1.000 0.557
C9 -2.819 1.938 0.696
C10 -3.115 2.406 2.097
O11 -3.486 2.293 -0.252
H12 3.230 -3.270 -1.804
H13 4.599 -2.803 -0.792
H14 4.064 -1.741 -2.099
H15 2.438 -2.409 0.414
H16 3.271 -0.886 0.124
H17 -0.281 -0.429 -2.330
H18 -2.157 0.855 -1.563
H19 -1.796 0.143 1.218
H20 -0.753 1.485 0.972
H21 -3.935 3.117 2.085
H22 -3.380 1.551 2.721
H23 -2.229 2.861 2.536

# CC(C)[C@H]1C=N1

atom x y z
C1 1.571 -0.463 0.242
C2 0.096 -0.099 0.375
C3 -0.784 -1.344 0.344
C4 -0.302 0.850 -0.724
C5 -1.133 2.014 -0.509
N6 0.080 2.337 -0.574
H7 1.883 -1.128 1.047
H8 2.194 0.430 0.268
H9 1.751 -0.976 -0.705
H10 -0.055 0.417 1.326
H11 -0.680 -1.863 -0.611
H12 -1.835 -1.091 0.476
H13 -0.499 -2.040 1.132
H14 -0.197 0.462 -1.735
H15 -2.088 2.492 -0.353

# NC[C@H](F)CC(=O)O

atom x y z
N1 -1.660 -1.247 -0.023
C2 -1.041 -0.351 -0.994
C3 0.464 -0.395 -0.862
F4 0.879 -1.696 -1.170
C5 0.983 -0.086 0.525
C6 0.859 1.368 0.870
O7 0.436 2.233 0.146
O8 1.294 1.618 2.118
H9 -2.662 -1.123 -0.021
H10 -1.479 -2.208 -0.279
H11 -1.290 -0.586 -2.034
H12 -1.363 0.670 -0.796
H13 0.918 0.268 -1.599
H14 0.441 -0.669 1.267
H15 2.036 -0.361 0.592
H16 1.184 2.567 2.259

# C[S@](=O)[C@@H]1CC[C@@H](c2ccccc2)C1

atom x y z
C1 -1.250 2.908 2.733
S2 -0.657 1.276 3.190
O3 0.820 1.305 3.033
C4 -1.309 0.361 1.764
C5 -1.081 -1.147 2.013
C6 -0.538 -1.682 0.689
C7 0.321 -0.524 0.179
C8 0.789 -0.632 -1.246
C9 -0.113 -0.839 -2.293
C10 0.329 -0.929 -3.607
C11 1.685 -0.809 -3.899
C12 2.591 -0.600 -2.867
C13 2.143 -0.513 -1.553
C14 -0.565 0.699 0.459
H15 -2.339 2.913 2.744
H16 -0.865 3.178 1.752
H17 -0.865 3.593 3.484
H18 -2.371 0.606 1.716
H19 -0.322 -1.277 2.788
H20 -1.986 -1.648 2.350
H21 -1.356 -1.873 -0.010
H22 0.026 -2.607 0.805
H23 1.196 -0.444 0.829
H24 -1.171 -0.931 -2.083
H25 -0.383 -1.091 -4.404
H26 2.029 -0.880 -4.920
H27 3.646 -0.502 -3.083
H28 2.852 -0.349 -0.751
H29 -1.286 0.829 -0.350
H30 0.030 1.607 0.534

# CO[C@H]1CN1c1ccccc1

atom x y z
C1 2.062 1.962 1.677
O2 2.111 0.602 2.073
C3 1.492 -0.210 1.153
C4 0.766 -1.396 1.633
N5 0.044 -0.214 1.145
C6 -0.627 -0.295 -0.094
C7 -1.518 -1.333 -0.354
C8 -2.235 -1.358 -1.544
C9 -2.065 -0.352 -2.489
C10 -1.171 0.683 -2.232
C11 -0.455 0.716 -1.042
H12 1.027 2.296 1.594
H13 2.571 2.535 2.444
H14 2.569 2.108 0.718
H15 1.974 -0.251 0.178
H16 0.765 -2.277 1.002
H17 0.695 -1.562 2.697
H18 -1.655 -2.112 0.385
H19 -2.927 -2.166 -1.732
H20 -2.623 -0.373 -3.414
H21 -1.031 1.470 -2.960
H22 0.232 1.526 -0.837

# N#C[C@H](CCF)C(=O)O

atom x y z
N1 -2.557 0.998 -0.175
C2 -1.463 0.660 -0.335
C3 -0.077 0.204 -0.473
C4 0.413 -0.483 0.801
C5 -0.389 -1.722 1.116
F6 -0.282 -2.614 0.053
C7 0.823 1.370 -0.853
O8 1.789 1.713 -0.232
O9 0.412 1.950 -1.988
H10 -0.050 -0.504 -1.305
H11 1.460 -0.744 0.666
H12 0.353 0.209 1.641
H13 -0.005 -2.218 2.004
H14 -1.447 -1.499 1.250
H15 1.021 2.678 -2.170

# O=CCOC(F)(F)F

atom x y z
O1 2.187 -1.720 -1.079
C2 1.092 -1.501 -0.631
C3 0.657 -0.110 -0.239
O4 -0.678 -0.216 0.255
C5 -1.249 0.948 0.597
F6 -1.346 1.789 -0.437
F7 -0.564 1.588 1.549
F8 -2.461 0.697 1.048
H9 0.342 -2.294 -0.481
H10 1.325 0.277 0.531
H11 0.698 0.541 -1.113

# C#CCC[C@H](C=C)C(=O)O

atom x y z
C1 2.242 -1.881 -1.255
C2 1.987 -0.731 -0.996
C3 1.645 0.647 -0.648
C4 0.787 0.731 0.615
C5 -0.553 -0.015 0.467
C6 -1.419 0.604 -0.587
C7 -1.648 0.038 -1.770
C8 -1.238 0.024 1.811
O9 -1.968 0.898 2.200
O10 -0.898 -1.034 2.575
H11 2.480 -2.889 -1.490
H12 2.563 1.216 -0.500
H13 1.114 1.101 -1.485
H14 1.338 0.306 1.455
H15 0.587 1.780 0.842
H16 -0.339 -1.054 0.218
H17 -1.852 1.566 -0.342
H18 -2.265 0.523 -2.513
H19 -1.223 -0.925 -2.022
H20 -1.341 -0.907 3.425